**Reaction enthalpies from bond strengths (computed, isolated molecules, 298.15 K, bond dissociation enthalpies in kcal/mol, ±0.5 kcal/mol)**

CC#CC=CN=[N+]=[N-] + methane (C) → CC=CN=[N+]=[N-] + propyne (C#CC); broken C-C in CC#CC=CN=[N+]=[N-] 139.7, C-H in methane (C) 104.7; formed C-C in CC=CN=[N+]=[N-] 103.6, C-H in propyne (C#CC) 133.4; ΔH 244.4 - 237.0 = 7.4 kcal/mol

CC(C)(C)C=CN=[N+]=[N-] + chloromethane (CCl) → methane (C) + CC(C)(C=CN=[N+]=[N-])CCl; broken H-C in CC(C)(C)C=CN=[N+]=[N-] 102.4, C-Cl in chloromethane (CCl) 83.6; formed H-C in methane (C) 104.7, C-Cl in CC(C)(C=CN=[N+]=[N-])CCl 85.6; ΔH 186.0 - 190.3 = -4.3 kcal/mol

CN(C)C=CN=[N+]=[N-] + hydrogen sulfide (S) → [N-]=[N+]=NC=CS + dimethylamine (CNC); broken C-N in CN(C)C=CN=[N+]=[N-] 95.4, S-H in hydrogen sulfide (S) 90.9; formed C-S in [N-]=[N+]=NC=CS 89.3, N-H in dimethylamine (CNC) 93.8; ΔH 186.3 - 183.1 = 3.2 kcal/mol

CP(C)C=CN=[N+]=[N-] + ammonia (N) → [N-]=[N+]=NC=CN + CPC; broken C-P in CP(C)C=CN=[N+]=[N-] 87.3, N-H in ammonia (N) 107.2; formed C-N in [N-]=[N+]=NC=CN 104.6, P-H in CPC 80.1; ΔH 194.5 - 184.7 = 9.8 kcal/mol

CS(=O)(=O)C=CN=[N+]=[N-] + methane (C) → dimethyl sulfone (CS(C)(=O)=O) + C=CN=[N+]=[N-]; broken S-C in CS(=O)(=O)C=CN=[N+]=[N-] 82.7, C-H in methane (C) 104.7; formed S-C in dimethyl sulfone (CS(C)(=O)=O) 72.3, C-H in C=CN=[N+]=[N-] 113.0; ΔH 187.4 - 185.3 = 2.1 kcal/mol